Bond strengths (computed, isolated molecules, 298.15 K, from a machine-learned potential, ±0.02 eV):

C#Cc1ccc(NC(C)=O)cc1NC(C)=O:

bond: radicals formed; bond dissociation enthalpy (eV)
C-N: C#Cc1ccc([NH])cc1NC(C)=O + acetyl radical, C[C]=O; 3.610
C-N: C#Cc1ccc(NC(C)=O)cc1[NH] + acetyl radical, C[C]=O; 3.680
C-C: C#Cc1ccc(N[C]=O)cc1NC(C)=O + methyl radical, [CH3]; 3.824
C-C: C#Cc1ccc(NC(C)=O)cc1N[C]=O + methyl radical, [CH3]; 3.849
N-H: C#Cc1ccc([N]C(C)=O)cc1NC(C)=O + hydrogen atom, [H]; 4.221
C-H: C#Cc1ccc(NC([CH2])=O)cc1NC(C)=O + hydrogen atom, [H]; 4.243
N-H: C#Cc1ccc(NC(C)=O)cc1[N]C(C)=O + hydrogen atom, [H]; 4.345
C-H: C#Cc1ccc(NC(C)=O)cc1NC([CH2])=O + hydrogen atom, [H]; 4.354
C-N: C#Cc1cc[c]cc1NC(C)=O + CC([NH])=O; 4.818
C-H: C#Cc1ccc(NC(C)=O)[c]c1NC(C)=O + hydrogen atom, [H]; 4.915
C-H: C#Cc1[c]cc(NC(C)=O)cc1NC(C)=O + hydrogen atom, [H]; 4.939
C-H: C#Cc1c[c]c(NC(C)=O)cc1NC(C)=O + hydrogen atom, [H]; 4.951
C-N: C#Cc1[c]cc(NC(C)=O)cc1 + CC([NH])=O; 4.961
C-H: [C]#Cc1ccc(NC(C)=O)cc1NC(C)=O + hydrogen atom, [H]; 5.366
C-C: [C]#C + CC(=O)Nc1[c]ccc(NC(C)=O)c1; 6.223

C#Cc1ccc(OC(C)=O)cc1CO:

C-O: C#Cc1ccc([O])cc1CO + acetyl radical, C[C]=O; 3.242
C-O: C#Cc1ccc(OC(C)=O)cc1[CH2] + hydroxyl radical, [OH]; 3.525
C-H: C#Cc1ccc(OC(C)=O)cc1[CH]O + hydrogen atom, [H]; 3.575
C-C: C#Cc1ccc(O[C]=O)cc1CO + methyl radical, [CH3]; 4.051
C-H: C#Cc1ccc(OC([CH2])=O)cc1CO + hydrogen atom, [H]; 4.269
C-O: C#Cc1cc[c]cc1CO + CC([O])=O; 4.337
C-C: C#Cc1[c]cc(OC(C)=O)cc1 + [CH2]O; 4.407
O-H: C#Cc1ccc(OC(C)=O)cc1C[O] + hydrogen atom, [H]; 4.550
C-H: C#Cc1ccc(OC(C)=O)[c]c1CO + hydrogen atom, [H]; 4.933
C-H: C#Cc1[c]cc(OC(C)=O)cc1CO + hydrogen atom, [H]; 4.946
C-H: C#Cc1c[c]c(OC(C)=O)cc1CO + hydrogen atom, [H]; 4.960
C-H: [C]#Cc1ccc(OC(C)=O)cc1CO + hydrogen atom, [H]; 5.596
C-C: [C]#C + CC(=O)Oc1cc[c]c(CO)c1; 6.109

C#Cc1ccc(OC)c(C=O)c1:

C-O: C#Cc1ccc([O])c(C=O)c1 + methyl radical, [CH3]; 2.763
C-H: C#Cc1ccc(OC)c([C]=O)c1 + hydrogen atom, [H]; 3.970
C-C: C#Cc1c[c]c(OC)cc1 + formyl radical, [CH]=O; 4.233
C-H: C#Cc1ccc(O[CH2])c(C=O)c1 + hydrogen atom, [H]; 4.264
C-O: C#Cc1cc[c]c(C=O)c1 + methoxy radical, C[O]; 4.431
C-H: C#Cc1c[c]c(OC)c(C=O)c1 + hydrogen atom, [H]; 4.887
C-H: C#Cc1[c]cc(OC)c(C=O)c1 + hydrogen atom, [H]; 4.932
C-H: C#Cc1[c]c(C=O)c(OC)cc1 + hydrogen atom, [H]; 5.035
C-H: [C]#Cc1ccc(OC)c(C=O)c1 + hydrogen atom, [H]; 5.644
C-C: [C]#C + COc1cc[c]cc1C=O; 6.090

C#Cc1ccc(SC)cc1C(C)=O:

C-S: C#Cc1ccc([S])cc1C(C)=O + methyl radical, [CH3]; 2.990
C-C: C#Cc1ccc(SC)cc1[C]=O + methyl radical, [CH3]; 3.633
C-S: C#Cc1cc[c]cc1C(C)=O + C[S]; 3.797
C-H: C#Cc1ccc(S[CH2])cc1C(C)=O + hydrogen atom, [H]; 4.113
C-H: C#Cc1ccc(SC)cc1C([CH2])=O + hydrogen atom, [H]; 4.133
C-C: C#Cc1[c]cc(SC)cc1 + acetyl radical, C[C]=O; 4.176
C-H: C#Cc1c[c]c(SC)cc1C(C)=O + hydrogen atom, [H]; 4.928
C-H: C#Cc1[c]cc(SC)cc1C(C)=O + hydrogen atom, [H]; 4.938
C-H: C#Cc1ccc(SC)[c]c1C(C)=O + hydrogen atom, [H]; 4.940
C-H: [C]#Cc1ccc(SC)cc1C(C)=O + hydrogen atom, [H]; 5.577
C-C: [C]#C + CSc1cc[c]c(C(C)=O)c1; 5.931